Conformers, calculated (gas phase, atoms numbered as in the SMILES, hydrogens last, ±0.4 kJ/mol):

C/N=C(\CF)C(F)F

{"conformer": "1", "shape": "N2-C3-C4-F5 -55°; N2-C3-C6-F7 121°", "energy_above_the_lowest_kj_per_mol": 0.00}
{"conformer": "2", "shape": "N2-C3-C4-F5 -140°; N2-C3-C6-F7 -125°", "energy_above_the_lowest_kj_per_mol": 14.17}

14
C/N=C(\CF)C(F)F conformer 1, 0.00 kJ/mol
C -0.20 -0.18 -2.02
N -0.88 -0.29 -0.74
C -0.26 -0.03 0.33
C 1.19 0.39 0.46
F 2.01 -0.52 -0.17
C -1.04 -0.17 1.60
F -0.45 -1.08 2.41
F -1.00 1.02 2.27
H -0.92 0.17 -2.76
H 0.66 0.49 -2.01
H 0.14 -1.17 -2.32
H 1.47 0.44 1.51
H 1.34 1.37 0.00
H -2.07 -0.45 1.42

14
C/N=C(\CF)C(F)F conformer 2, 14.17 kJ/mol
C 1.71 0.35 1.15
N 1.08 -0.46 0.14
C -0.11 -0.25 -0.24
C -1.08 0.80 0.23
F -2.34 0.24 0.32
C -0.68 -1.14 -1.34
F -1.12 -0.32 -2.34
F 0.26 -1.94 -1.86
H 1.04 0.99 1.73
H 2.46 0.98 0.67
H 2.24 -0.31 1.83
H -1.13 1.62 -0.49
H -0.82 1.20 1.21
H -1.52 -1.74 -1.01

NC(=O)[C@H]1CCCC[C@H]1C=O

{"conformer": "1", "shape": "H12-N1-C2-O3 -10°; N1-C2-C4-C5 150°; C8-C9-C10-O11 145°; C2 on C4 axial; C10 on C9 equatorial; hydrogen bond N1-H···O11 2.08 Å", "energy_above_the_lowest_kj_per_mol": 0.00}
{"conformer": "2", "shape": "H12-N1-C2-O3 -166°; N1-C2-C4-C5 57°; C8-C9-C10-O11 175°; C2 on C4 axial; C10 on C9 equatorial", "energy_above_the_lowest_kj_per_mol": 1.79}
{"conformer": "3", "shape": "H12-N1-C2-O3 11°; N1-C2-C4-C5 -35°; C8-C9-C10-O11 118°; C2 on C4 equatorial; C10 on C9 axial; hydrogen bond N1-H···O11 2.18 Å", "energy_above_the_lowest_kj_per_mol": 1.97}
{"conformer": "4", "shape": "H12-N1-C2-O3 6°; N1-C2-C4-C5 151°; C8-C9-C10-O11 -14°; C2 on C4 equatorial; C10 on C9 axial", "energy_above_the_lowest_kj_per_mol": 7.52}